Enthalpies of isomers (calculated, gas phase, 298.15 K):

C9H17F3N2O (±0.011 eV):

isomer,ΔH relative to the lowest isomer listed (eV)
C[C@](N)(O)C[C@@H]1CNCC[C@@H]1C(F)(F)F,0.000
C[C@](N)(O)C[C@H]1CNCC[C@H]1C(F)(F)F,0.033
C[C@](N)(O)C[C@H]1CNCC[C@@H]1C(F)(F)F,0.042
C[C@](N)(O)C[C@@H]1CNCC[C@H]1C(F)(F)F,0.088

C5H4FN3O (±0.02 eV):

isomer,ΔH relative to the lowest isomer listed (eV)
NC(=O)c1cnc(F)nc1,0.000
NC(=O)c1nccc(F)n1,0.013
NC(=O)c1nccnc1F,0.295
NC(=O)c1ccc(F)nn1,0.860
NC(=O)c1nnccc1F,1.238

C13H28N3O2P (±0.013 eV):

isomer,ΔH relative to the lowest isomer listed (eV)
C[C@H]1OC[C@H](C[C@H](N)O)[C@]2(NN)CC[C@H](P(C)C)[C@H]12,0.000
C[C@H]1OC[C@@H](C[C@H](N)O)[C@]2(NN)CC[C@H](P(C)C)[C@@H]12,0.181
C[C@H]1OC[C@@H](C[C@@H](N)O)[C@]2(NN)CC[C@H](P(C)C)[C@@H]12,0.219
C[C@H]1OC[C@H](C[C@H](N)O)[C@@]2(NN)CC[C@H](P(C)C)[C@H]12,0.271

C7H13F (±0.008 eV):

isomer,ΔH relative to the lowest isomer listed (eV)
CC(C)[C@H]1C[C@@H]1CF,0.000
CC(C)[C@H]1C[C@H]1CF,0.053